# Computed vibrations (isolated molecules, harmonic)

## CC(C)[C@@H]1C[C@H](C(=O)O)[C@@H](C(=O)O[C@@H]2Cc3ccccc3S2)CN1, C18H23NO4S

Vibrational wavenumbers, cm⁻¹: 22, 31, 37, 46, 58, 68, 88, 94, 113, 138, 148, 164, 193, 214, 217, 244, 251, 260, 278, 294, 320, 340, 352, 393, 394, 412, 420, 428, 481, 487, 508, 519, 529, 541, 561, 601, 646, 654, 709, 717, 731, 752, 760, 782, 785, 810, 828, 843, 862, 879, 898, 904, 933, 942, 953, 976, 977, 987, 996, 1010, 1019, 1031, 1044, 1067, 1079, 1090, 1092, 1123, 1145, 1151, 1156, 1173, 1174, 1188, 1195, 1200, 1204, 1216, 1226, 1245, 1267, 1288, 1305, 1309, 1315, 1334, 1340, 1352, 1356, 1362, 1369, 1372, 1383, 1390, 1400, 1404, 1413, 1422, 1473, 1484, 1484, 1493, 1496, 1500, 1500, 1502, 1513, 1524, 1621, 1640, 1786, 1800, 2982, 2997, 3029, 3031, 3033, 3042, 3050, 3060, 3075, 3093, 3100, 3103, 3105, 3120, 3122, 3140, 3142, 3183, 3193, 3201, 3209, 3487, 3734
Zero-point energy: 1028 kJ/mol
Entropy at 298.15 K (vibrations below 60 cm^-1 counted as 60): 658.2 J/(mol K)
Rotational constants (GHz): 0.473, 0.121, 0.107

## NC(=O)[C@@H](Br)CCC1CCC1, C8H14BrNO

Vibrational wavenumbers, cm⁻¹: 32, 39, 48, 96, 111, 146, 188, 224, 290, 297, 350, 375, 395, 461, 524, 613, 646, 672, 755, 769, 788, 802, 856, 909, 936, 945, 976, 986, 998, 1063, 1098, 1112, 1136, 1154, 1195, 1211, 1225, 1256, 1260, 1266, 1272, 1283, 1299, 1324, 1340, 1383, 1400, 1416, 1476, 1483, 1490, 1497, 1518, 1616, 1754, 3018, 3034, 3046, 3049, 3054, 3066, 3068, 3098, 3111, 3114, 3126, 3131, 3598, 3738
Zero-point energy: 562 kJ/mol
Entropy at 298.15 K (vibrations below 60 cm^-1 counted as 60): 469.8 J/(mol K)
Rotational constants (GHz): 1.236, 0.385, 0.328

## C=C[C@@H](OC/C=C/[S@](C)=O)c1ccc(C)cc1, C14H18O2S

Vibrational wavenumbers, cm⁻¹: 13, 23, 28, 33, 64, 66, 85, 112, 137, 162, 183, 204, 224, 231, 244, 300, 315, 331, 364, 382, 408, 416, 475, 506, 553, 572, 611, 647, 675, 693, 737, 761, 788, 799, 831, 855, 865, 942, 950, 955, 965, 973, 977, 988, 999, 1010, 1020, 1026, 1041, 1048, 1065, 1117, 1126, 1144, 1174, 1198, 1204, 1228, 1241, 1270, 1286, 1306, 1319, 1329, 1333, 1349, 1368, 1418, 1427, 1444, 1449, 1454, 1471, 1495, 1503, 1506, 1552, 1627, 1664, 1689, 1694, 2965, 2979, 3014, 3040, 3043, 3106, 3128, 3151, 3157, 3159, 3160, 3163, 3170, 3170, 3182, 3189, 3196, 3255
Zero-point energy: 755 kJ/mol
Entropy at 298.15 K (vibrations below 60 cm^-1 counted as 60): 588.5 J/(mol K)
Rotational constants (GHz): 0.711, 0.177, 0.156

## COC/C=C/c1cccc(-c2ccccc2)c1, C16H16O

Vibrational wavenumbers, cm⁻¹: 15, 40, 61, 63, 93, 98, 117, 153, 213, 254, 276, 291, 329, 347, 384, 413, 428, 452, 516, 536, 606, 622, 629, 632, 708, 711, 736, 768, 802, 841, 860, 902, 911, 925, 939, 951, 989, 990, 996, 1005, 1005, 1016, 1019, 1047, 1074, 1101, 1101, 1117, 1158, 1173, 1185, 1188, 1202, 1212, 1218, 1276, 1297, 1314, 1321, 1326, 1348, 1355, 1360, 1398, 1456, 1477, 1488, 1494, 1499, 1515, 1518, 1539, 1620, 1632, 1649, 1655, 1705, 2992, 2999, 3062, 3086, 3132, 3143, 3157, 3175, 3178, 3181, 3186, 3187, 3192, 3199, 3203, 3209
Zero-point energy: 723 kJ/mol
Entropy at 298.15 K (vibrations below 60 cm^-1 counted as 60): 526.9 J/(mol K)
Rotational constants (GHz): 0.787, 0.206, 0.176

## COC/C=C\c1cccc(-c2ccccc2)c1, C16H16O

Vibrational wavenumbers, cm⁻¹: 26, 48, 56, 84, 92, 124, 136, 172, 228, 253, 267, 296, 319, 380, 412, 428, 440, 476, 495, 533, 610, 624, 628, 680, 708, 717, 727, 755, 781, 822, 857, 888, 925, 934, 959, 982, 988, 994, 996, 1001, 1004, 1013, 1019, 1045, 1071, 1097, 1102, 1114, 1150, 1173, 1185, 1188, 1203, 1207, 1225, 1250, 1285, 1296, 1311, 1327, 1350, 1360, 1400, 1448, 1451, 1478, 1486, 1497, 1512, 1519, 1527, 1540, 1619, 1631, 1649, 1654, 1695, 2985, 2991, 3026, 3044, 3140, 3148, 3175, 3177, 3178, 3181, 3185, 3187, 3192, 3198, 3201, 3208
Zero-point energy: 725 kJ/mol
Entropy at 298.15 K (vibrations below 60 cm^-1 counted as 60): 516.6 J/(mol K)
Rotational constants (GHz): 0.619, 0.348, 0.230